Proton affinities (computed, gas phase, 298.15 K, machine-learned potential, ±2 kJ/mol)

CSCC#CCC(C)=O

| ion formed | atom | proton affinity (kJ/mol) |
| --- | --- | --- |
| C[SH+]CC#CCC(C)=O | S | 864.1 |
| CSCC#CCC(C)=[OH+] | O | 856.3 |

CSCC#CCC(C)C

| ion formed | atom | proton affinity (kJ/mol) |
| --- | --- | --- |
| C[SH+]CC#CCC(C)C | S | 848.5 |

CSCC#CCC1CC1

| ion formed | atom | proton affinity (kJ/mol) |
| --- | --- | --- |
| C[SH+]CC#CCC1CC1 | S | 849.2 |

CSCC#CCN(C)C

| ion formed | atom | proton affinity (kJ/mol) |
| --- | --- | --- |
| CSCC#CC[NH+](C)C | N | 954.4 |
| C[SH+]CC#CCN(C)C | S | 845.7 |

CSCC#CCO

| ion formed | atom | proton affinity (kJ/mol) |
| --- | --- | --- |
| C[SH+]CC#CCO | S | 840.7 |
| CSCC#CC[OH2+] | O | 775.4 |

CSCC#CC[N+](=O)[O-]

| ion formed | atom | proton affinity (kJ/mol) |
| --- | --- | --- |
| C[SH+]CC#CC[N+](=O)[O-] | S | 826.5 |